Conformers (calculated, isolated molecules, atoms numbered as in the SMILES, hydrogens last, from a machine-learned potential, ±0.1 kcal/mol):

**O=C(N[C@]12CCCC[C@H]1CNCS2)[C@H]1NC[C@H]1C(F)F**

conformer: shape | relative energy (kcal/mol)
1: O1-C2-N3-C4 165°; C2-N3-C4-C5 -58°; O1-C2-C14-N15 -32°; C16-C17-C18-F19 171°; N3 on C4 equatorial; S13 on C4 axial; C10 on C9 equatorial; N3 on C4 axial; C5 on C4 equatorial; C8 on C9 axial; hydrogen bond N15-H···O1 2.27 Å | 0.00
2: O1-C2-N3-C4 6°; C2-N3-C4-C5 61°; O1-C2-C14-N15 -150°; C16-C17-C18-F19 -69° | 3.04
3: O1-C2-N3-C4 6°; C2-N3-C4-C5 59°; O1-C2-C14-N15 -16°; C16-C17-C18-F19 -67° | 3.38
4: O1-C2-N3-C4 4°; C2-N3-C4-C5 -52°; O1-C2-C14-N15 -1°; C16-C17-C18-F19 174° | 3.67
5: O1-C2-N3-C4 -4°; C2-N3-C4-C5 -48°; O1-C2-C14-N15 1°; C16-C17-C18-F19 50° | 4.39

**O=C(N[C@]12CCCC[C@H]1CNCS2)[C@@H]1NC[C@H]1C(F)F**

1: O1-C2-N3-C4 -13°; C2-N3-C4-C5 171°; O1-C2-C14-N15 179°; C16-C17-C18-F19 49°; N3 on C4 axial; S13 on C4 equatorial; C10 on C9 axial; N3 on C4 equatorial; C5 on C4 axial; C8 on C9 equatorial; hydrogen bond N3-H···N15 2.12 Å | 0.00
2: O1-C2-N3-C4 -11°; C2-N3-C4-C5 170°; O1-C2-C14-N15 169°; C16-C17-C18-F19 166°; N3 on C4 axial; S13 on C4 equatorial; C10 on C9 axial; N3 on C4 equatorial; C5 on C4 axial; C8 on C9 equatorial; hydrogen bond N3-H···N15 2.07 Å | 2.03
3: O1-C2-N3-C4 0°; C2-N3-C4-C5 62°; O1-C2-C14-N15 -172°; C16-C17-C18-F19 177°; hydrogen bond N3-H···N15 2.17 Å | 5.51
4: O1-C2-N3-C4 -158°; C2-N3-C4-C5 -53°; O1-C2-C14-N15 103°; C16-C17-C18-F19 -76°; N3 on C4 equatorial; S13 on C4 axial; C10 on C9 equatorial; N3 on C4 axial; C5 on C4 equatorial; C8 on C9 axial | 9.58
5: O1-C2-N3-C4 7°; C2-N3-C4-C5 -57°; O1-C2-C14-N15 171°; C16-C17-C18-F19 166°; hydrogen bond N3-H···N15 2.10 Å | 10.00

**O=C(N[C@]12CCCC[C@@H]1CNCS2)[C@H]1NC[C@H]1C(F)F**

1: O1-C2-N3-C4 5°; C2-N3-C4-C5 -50°; O1-C2-C14-N15 -171°; C16-C17-C18-F19 -75°; N3 on C4 axial; S13 on C4 equatorial; C10 on C9 equatorial; N3 on C4 axial; C5 on C4 equatorial; C8 on C9 equatorial; hydrogen bond N3-H···N15 2.13 Å | 0.00
2: O1-C2-N3-C4 8°; C2-N3-C4-C5 -59°; O1-C2-C14-N15 -174°; C16-C17-C18-F19 -79°; hydrogen bond N3-H···N15 2.15 Å | 3.34
3: O1-C2-N3-C4 4°; C2-N3-C4-C5 -45°; O1-C2-C14-N15 178°; C16-C17-C18-F19 52°; N3 on C4 axial; S13 on C4 equatorial; C10 on C9 equatorial; N3 on C4 axial; C5 on C4 equatorial; C8 on C9 equatorial; hydrogen bond N3-H···N15 2.14 Å | 4.15
4: O1-C2-N3-C4 12°; C2-N3-C4-C5 -50°; O1-C2-C14-N15 -176°; C16-C17-C18-F19 -169°; N3 on C4 axial; S13 on C4 equatorial; C10 on C9 equatorial; N3 on C4 axial; C5 on C4 equatorial; C8 on C9 equatorial; hydrogen bond N3-H···N15 2.06 Å | 5.11
5: O1-C2-N3-C4 -9°; C2-N3-C4-C5 -172°; O1-C2-C14-N15 167°; C16-C17-C18-F19 44°; N3 on C4 axial; S13 on C4 equatorial; C10 on C9 equatorial; N3 on C4 axial; C5 on C4 equatorial; C8 on C9 equatorial; hydrogen bond N3-H···N15 2.14 Å | 6.04

**O=Cc1cccc([C@H](O)[C@]2(Sc3nnn[nH]3)CC[C@H](C(F)F)C2)c1**

1: O1-C2-C3-C4 157°; C6-C7-C8-O9 33°; C7-C8-O9-H30 57°; C7-C8-C10-S11 -69°; C8-C10-S11-C12 91°; hydrogen bond N16-H···O1 2.05 Å | 0.00
2: O1-C2-C3-C4 0°; C6-C7-C8-O9 -143°; C7-C8-O9-H30 54°; C7-C8-C10-S11 60°; C8-C10-S11-C12 91°; hydrogen bond N16-H···O9 1.96 Å | 1.01
3: O1-C2-C3-C4 -157°; C6-C7-C8-O9 -144°; C7-C8-O9-H30 176°; C7-C8-C10-S11 67°; C8-C10-S11-C12 -90°; hydrogen bond N16-H···O1 2.02 Å | 1.17
4: O1-C2-C3-C4 179°; C6-C7-C8-O9 -143°; C7-C8-O9-H30 51°; C7-C8-C10-S11 -171°; C8-C10-S11-C12 -94°; hydrogen bond N16-H···O9 1.99 Å | 1.25
5: O1-C2-C3-C4 -180°; C6-C7-C8-O9 36°; C7-C8-O9-H30 54°; C7-C8-C10-S11 57°; C8-C10-S11-C12 90°; hydrogen bond N16-H···O9 1.95 Å | 1.59